Conformers, calculated (isolated molecules, atoms numbered as in the SMILES, hydrogens last, from a machine-learned potential, ±0.1 kcal/mol)

CN([C@H]1CCN(CN)[C@@H]2CCS[C@H]12)C1(NO)CC1:

| conformer | shape | energy above the lowest (kcal/mol) |
| --- | --- | --- |
| 1 | C1-N2-C3-C4 -83°; C5-N6-C7-N8 63°; N6-C7-N8-H29 -58°; C1-N2-C14-N15 -69°; N2-C14-N15-O16 65° | 0.00 |
| 2 | C1-N2-C3-C4 69°; C5-N6-C7-N8 171°; N6-C7-N8-H29 -68°; C1-N2-C14-N15 -83°; N2-C14-N15-O16 76°; N2 on C3 equatorial; C7 on N6 equatorial; C10 on C9 axial; S12 on C13 equatorial | 0.06 |
| 3 | C1-N2-C3-C4 132°; C5-N6-C7-N8 72°; N6-C7-N8-H29 47°; C1-N2-C14-N15 58°; N2-C14-N15-O16 111°; N2 on C3 equatorial; C7 on N6 equatorial; C10 on C9 axial; S12 on C13 equatorial | 0.63 |
| 4 | C1-N2-C3-C4 -47°; C5-N6-C7-N8 172°; N6-C7-N8-H29 -69°; C1-N2-C14-N15 -94°; N2-C14-N15-O16 -170°; N2 on C3 equatorial; C7 on N6 equatorial; C10 on C9 axial; S12 on C13 equatorial | 0.78 |
| 5 | C1-N2-C3-C4 -166°; C5-N6-C7-N8 172°; N6-C7-N8-H29 -69°; C1-N2-C14-N15 117°; N2-C14-N15-O16 -49°; N2 on C3 equatorial; C7 on N6 equatorial; C10 on C9 axial; S12 on C13 equatorial; hydrogen bond O16-H···N2 2.18 Å | 1.87 |

CN([C@H]1CCN(CN)[C@@H]2CCS[C@@H]12)C1(NO)CC1:

| conformer | shape | energy above the lowest (kcal/mol) |
| --- | --- | --- |
| 1 | C1-N2-C3-C4 -77°; C5-N6-C7-N8 -69°; N6-C7-N8-H29 -66°; C1-N2-C14-N15 -78°; N2-C14-N15-O16 -70° | 0.00 |
| 2 | C1-N2-C3-C4 170°; C5-N6-C7-N8 -64°; N6-C7-N8-H29 68°; C1-N2-C14-N15 -58°; N2-C14-N15-O16 -61° | 1.38 |
| 3 | C1-N2-C3-C4 163°; C5-N6-C7-N8 63°; N6-C7-N8-H29 58°; C1-N2-C14-N15 77°; N2-C14-N15-O16 87° | 1.54 |
| 4 | C1-N2-C3-C4 177°; C5-N6-C7-N8 72°; N6-C7-N8-H29 -82°; C1-N2-C14-N15 68°; N2-C14-N15-O16 90° | 3.25 |
| 5 | C1-N2-C3-C4 165°; C5-N6-C7-N8 -64°; N6-C7-N8-H29 67°; C1-N2-C14-N15 -70°; N2-C14-N15-O16 175° | 3.64 |